Proton affinities, computed (isolated molecules, 298.15 K, machine-learned potential, ±2 kJ/mol):

NCc1cccc(C(=O)NCC=O)c1:

ion formed: atom; proton affinity (kJ/mol)
- [NH3+]Cc1cccc(C(=O)NCC=O)c1: N; 927
- NCc1cccc(C(=[OH+])NCC=O)c1: O; 918

CSCOC(=O)NCC(C)=O:

- CSCOC(=[OH+])NCC(C)=O: O; 898
- C[SH+]COC(=O)NCC(C)=O: S; 854
- CSC[OH+]C(=O)NCC(C)=O: O; 784

COc1ccnc(Cl)c1:

- COc1cc[nH+]c(Cl)c1: N; 933
- C[OH+]c1ccnc(Cl)c1: O; 727

NC(=O)CN=CCCO:

- NC(=O)C[NH+]=CCCO: N; 953
- NC(=[OH+])CN=CCCO: O; 916

OCCNCCc1ccccc1:

- OCC[NH2+]CCc1ccccc1: N; 974

CC(=O)c1cocc1O:

- CC(=[OH+])c1cocc1O: O; 841